**Tautomeric equilibria, calculated (isolated molecules, 298.15 K, machine-learned potential, ±2 kJ/mol)**

| tautomer A | tautomer B | ΔH (A to B) (kJ/mol) | ΔG (A to B) (kJ/mol) | B at equilibrium (%) |
| --- | --- | --- | --- | --- |
| CN(C)C1CCCCC1C=O | CN(C)C1CCCCC1=CO | 11.1 | 17.5 | <1 |
| COC(=O)C1CCCCC1C(=O)O | COC(O)=C1CCCCC1C(=O)O | 123.0 | 120.8 | <1 |
| COC(=O)C1CCCCC1C(=O)O | COC(=O)C1CCCCC1=C(O)O | 102.7 | 105.3 | <1 |
| COC(=O)C1CCCCC1C(=O)O | COC(O)=C1CCCCC1=C(O)O | 200.0 | 199.0 | <1 |